**Proton affinities, computed (gas phase, 298.15 K, machine-learned potential, ±0.5 kcal/mol)**

CC(=O)CNC(=O)NCS:

ion formed            atom  proton affinity (kcal/mol)
CC(=O)CNC(=[OH+])NCS  O     220.8

CC(=O)NCNC(=O)NCC#N:

ion formed               atom  proton affinity (kcal/mol)
CC(=[OH+])NCNC(=O)NCC#N  O     221.8
CC(=O)NCNC(=[OH+])NCC#N  O     221.4

CC(=O)NCNC(=O)NCC(C)(C)C:

ion formed                    atom  proton affinity (kcal/mol)
CC(=O)NCNC(=[OH+])NCC(C)(C)C  O     230.9